Effects of one substituent, calculated (gas phase, 298.15 K, from a machine-learned potential, ±2 kJ/mol)

Addition of hydrogen cyanide to the carbonyl group with C#N

{"substituent": "acetamido", "molecule": "COOCC(=O)CNC(C)=O", "product": "COOCC(O)(C#N)CNC(C)=O", "reaction_enthalpy_kj_per_mol": -57}
{"substituent": "aminomethyl", "molecule": "COOCC(=O)CCN", "product": "COOCC(O)(C#N)CCN", "reaction_enthalpy_kj_per_mol": -53}
{"substituent": "H", "molecule": "COOCC(C)=O", "product": "COOCC(C)(O)C#N", "reaction_enthalpy_kj_per_mol": -53}
{"substituent": "nitro", "molecule": "COOCC(=O)C[N+](=O)[O-]", "product": "COOCC(O)(C#N)C[N+](=O)[O-]", "reaction_enthalpy_kj_per_mol": -49}
{"substituent": "hydroxy", "molecule": "COOCC(=O)CO", "product": "COOCC(O)(C#N)CO", "reaction_enthalpy_kj_per_mol": -49}
{"substituent": "ethyl", "molecule": "CCCC(=O)COOC", "product": "CCCC(O)(C#N)COOC", "reaction_enthalpy_kj_per_mol": -47}

Bond dissociation enthalpy

{"substituent": "phenyl", "molecule": "2-phenylpyridine (c1ccc(-c2ccccn2)cc1)", "product": "[c]1cccnc1-c1ccccc1 + [H]", "bond_dissociation_enthalpy_kj_per_mol": 467}
{"substituent": "ethyl", "molecule": "2-ethylpyridine (CCc1ccccn1)", "product": "CCc1[c]cccn1 + [H]", "bond_dissociation_enthalpy_kj_per_mol": 471}
{"substituent": "vinyl", "molecule": "2-vinylpyridine (C=Cc1ccccn1)", "product": "C=Cc1[c]cccn1 + [H]", "bond_dissociation_enthalpy_kj_per_mol": 472}
{"substituent": "H", "molecule": "pyridine (c1ccncc1)", "product": "[c]1cccnc1 + [H]", "bond_dissociation_enthalpy_kj_per_mol": 473}
{"substituent": "hydroxymethyl", "molecule": "2-hydroxymethylpyridine (OCc1ccccn1)", "product": "OCc1[c]cccn1 + [H]", "bond_dissociation_enthalpy_kj_per_mol": 474}
{"substituent": "mercapto", "molecule": "2-mercaptopyridine (Sc1ccccn1)", "product": "Sc1[c]cccn1 + [H]", "bond_dissociation_enthalpy_kj_per_mol": 475}
{"substituent": "ethynyl", "molecule": "2-ethynylpyridine (C#Cc1ccccn1)", "product": "C#Cc1[c]cccn1 + [H]", "bond_dissociation_enthalpy_kj_per_mol": 476}
{"substituent": "acetoxy", "molecule": "2-acetoxypyridine (CC(=O)Oc1ccccn1)", "product": "CC(=O)Oc1[c]cccn1 + [H]", "bond_dissociation_enthalpy_kj_per_mol": 477}
{"substituent": "bromo", "molecule": "2-bromopyridine (Brc1ccccn1)", "product": "Brc1[c]cccn1 + [H]", "bond_dissociation_enthalpy_kj_per_mol": 478}
{"substituent": "methoxycarbonyl", "molecule": "2-methoxycarbonylpyridine (COC(=O)c1ccccn1)", "product": "COC(=O)c1[c]cccn1 + [H]", "bond_dissociation_enthalpy_kj_per_mol": 480}
{"substituent": "fluoro", "molecule": "2-fluoropyridine (Fc1ccccn1)", "product": "Fc1[c]cccn1 + [H]", "bond_dissociation_enthalpy_kj_per_mol": 481}
{"substituent": "acetyl", "molecule": "2-acetylpyridine (CC(=O)c1ccccn1)", "product": "CC(=O)c1[c]cccn1 + [H]", "bond_dissociation_enthalpy_kj_per_mol": 481}

Proton affinity

{"substituent": "2-furyl", "molecule": "O=C(CCCO)SCc1ccco1", "product": "OCCCC(=[OH+])SCc1ccco1", "proton_affinity_kj_per_mol": 882}
{"substituent": "oxiranyl", "molecule": "O=C(CCCO)SCC1CO1", "product": "OCCCC(=[OH+])SCC1CO1", "proton_affinity_kj_per_mol": 899}
{"substituent": "H", "molecule": "CSC(=O)CCCO", "product": "CSC(=[OH+])CCCO", "proton_affinity_kj_per_mol": 904}
{"substituent": "silyl", "molecule": "O=C(CCCO)SC[SiH3]", "product": "OCCCC(=[OH+])SC[SiH3]", "proton_affinity_kj_per_mol": 905}
{"substituent": "vinyl", "molecule": "C=CCSC(=O)CCCO", "product": "C=CCSC(=[OH+])CCCO", "proton_affinity_kj_per_mol": 909}
{"substituent": "dimethylphosphino", "molecule": "CP(C)CSC(=O)CCCO", "product": "CP(C)CSC(=[OH+])CCCO", "proton_affinity_kj_per_mol": 915}